Computed conformers (isolated molecules, atoms numbered as in the SMILES, hydrogens last, machine-learned potential, ±0.4 kJ/mol)

COC(=O)[C@@H](Cc1cc(N)ccc1OCc1cc(O)c[nH]1)OC#N

conformer: shape | energy above the lowest (kJ/mol)
- 1: C1-O2-C3-O4 5°; O2-C3-C5-C6 103°; C3-C5-C6-C7 -58°; C5-C6-C7-C8 107°; C8-C9-N10-H32 156°; hydrogen bond O19-H···N24 2.04 Å | 0.00
- 2: C1-O2-C3-O4 1°; O2-C3-C5-C6 -65°; C3-C5-C6-C7 -70°; C5-C6-C7-C8 109°; C8-C9-N10-H32 156°; hydrogen bond N21-H···N24 2.19 Å | 2.47
- 3: C1-O2-C3-O4 3°; O2-C3-C5-C6 91°; C3-C5-C6-C7 -65°; C5-C6-C7-C8 -90°; C8-C9-N10-H32 -157°; hydrogen bond N21-H···O4 1.98 Å | 3.26
- 4: C1-O2-C3-O4 -1°; O2-C3-C5-C6 145°; C3-C5-C6-C7 -74°; C5-C6-C7-C8 109°; C8-C9-N10-H32 -28°; hydrogen bond N21-H···N24 2.29 Å | 8.31
- 5: C1-O2-C3-O4 3°; O2-C3-C5-C6 107°; C3-C5-C6-C7 -57°; C5-C6-C7-C8 102°; C8-C9-N10-H32 -28° | 16.20

COC(=O)[C@@H](Cc1ccc(F)cc1S(N)(=O)=O)c1ccccc1

- 1: C1-O2-C3-O4 -2°; O2-C3-C5-C6 148°; C3-C5-C6-C7 -69°; C5-C6-C7-C8 91°; C12-C13-S14-N15 107° | 0.00
- 2: C1-O2-C3-O4 -2°; O2-C3-C5-C6 149°; C3-C5-C6-C7 -68°; C5-C6-C7-C8 90°; C12-C13-S14-N15 -5° | 2.33
- 3: C1-O2-C3-O4 1°; O2-C3-C5-C6 -49°; C3-C5-C6-C7 -177°; C5-C6-C7-C8 17°; C12-C13-S14-N15 -115° | 15.34

COC(=O)[C@@H](Cc1ncc([Si](C)(C)C)[nH]1)[P@@](C)c1ccns1

- 1: C1-O2-C3-O4 -4°; O2-C3-C5-C6 140°; C3-C5-C6-C7 78°; C5-C6-C7-N8 113°; C9-C10-Si11-C12 -117°; hydrogen bond N15-H···O4 2.00 Å | 0.00
- 2: C1-O2-C3-O4 -4°; O2-C3-C5-C6 139°; C3-C5-C6-C7 78°; C5-C6-C7-N8 113°; C9-C10-Si11-C12 -127°; hydrogen bond N15-H···O4 1.99 Å | 0.03
- 3: C1-O2-C3-O4 -4°; O2-C3-C5-C6 139°; C3-C5-C6-C7 78°; C5-C6-C7-N8 114°; C9-C10-Si11-C12 135°; hydrogen bond N15-H···O4 2.00 Å | 0.41
- 4: C1-O2-C3-O4 -2°; O2-C3-C5-C6 143°; C3-C5-C6-C7 -61°; C5-C6-C7-N8 -99°; C9-C10-Si11-C12 125°; hydrogen bond N15-H···O4 2.27 Å | 2.50
- 5: C1-O2-C3-O4 -3°; O2-C3-C5-C6 139°; C3-C5-C6-C7 -180°; C5-C6-C7-N8 69°; C9-C10-Si11-C12 41° | 8.04

COC(=O)[C@@H](Cc1ncc([Si](C)(C)C)[nH]1)[P@](C)c1ccns1

- 1: C1-O2-C3-O4 -3°; O2-C3-C5-C6 146°; C3-C5-C6-C7 84°; C5-C6-C7-N8 113°; C9-C10-Si11-C12 -9°; hydrogen bond N15-H···O4 2.04 Å | 0.00
- 2: C1-O2-C3-O4 -3°; O2-C3-C5-C6 145°; C3-C5-C6-C7 84°; C5-C6-C7-N8 115°; C9-C10-Si11-C12 124°; hydrogen bond N15-H···O4 2.04 Å | 0.05
- 3: C1-O2-C3-O4 -4°; O2-C3-C5-C6 147°; C3-C5-C6-C7 84°; C5-C6-C7-N8 113°; C9-C10-Si11-C12 -118°; hydrogen bond N15-H···O4 2.04 Å | 2.11
- 4: C1-O2-C3-O4 -3°; O2-C3-C5-C6 146°; C3-C5-C6-C7 76°; C5-C6-C7-N8 120°; C9-C10-Si11-C12 119°; hydrogen bond N15-H···O4 1.95 Å | 3.01

COC(=O)[C@@H](Cc1nnn[nH]1)c1ccc(Oc2nnon2)cc1

- 1: C1-O2-C3-O4 -2°; O2-C3-C5-C6 163°; C3-C5-C6-C7 -64°; C5-C6-C7-N8 -102°; C3-C5-C12-C13 129°; hydrogen bond N11-H···O4 2.23 Å | 0.00
- 2: C1-O2-C3-O4 -1°; O2-C3-C5-C6 163°; C3-C5-C6-C7 -64°; C5-C6-C7-N8 -104°; C3-C5-C12-C13 127°; hydrogen bond N11-H···O4 2.20 Å | 0.21
- 3: C1-O2-C3-O4 -2°; O2-C3-C5-C6 163°; C3-C5-C6-C7 75°; C5-C6-C7-N8 111°; C3-C5-C12-C13 139°; hydrogen bond N11-H···O4 2.08 Å | 0.69
- 4: C1-O2-C3-O4 -2°; O2-C3-C5-C6 164°; C3-C5-C6-C7 75°; C5-C6-C7-N8 110°; C3-C5-C12-C13 -42°; hydrogen bond N11-H···O4 2.10 Å | 0.73
- 5: C1-O2-C3-O4 -2°; O2-C3-C5-C6 164°; C3-C5-C6-C7 74°; C5-C6-C7-N8 110°; C3-C5-C12-C13 139°; hydrogen bond N11-H···O4 2.09 Å | 1.25

COC(=O)[C@@](Cl)(C(=O)O)S(=O)(=O)COc1nsnc1F

- 1: C1-O2-C3-O4 -2°; O2-C3-C5-Cl6 43°; C3-C5-C7-O8 -175°; C5-C7-O9-H24 1°; C3-C5-S10-O11 -66°; hydrogen bond O9-H···O4 1.67 Å | 0.00
- 2: C1-O2-C3-O4 1°; O2-C3-C5-Cl6 -47°; C3-C5-C7-O8 26°; C5-C7-O9-H24 -176°; C3-C5-S10-O11 60° | 2.67
- 3: C1-O2-C3-O4 3°; O2-C3-C5-Cl6 -160°; C3-C5-C7-O8 120°; C5-C7-O9-H24 -180°; C3-C5-S10-O11 173° | 5.30
- 4: C1-O2-C3-O4 2°; O2-C3-C5-Cl6 -174°; C3-C5-C7-O8 149°; C5-C7-O9-H24 -177°; C3-C5-S10-O11 61° | 6.84
- 5: C1-O2-C3-O4 1°; O2-C3-C5-Cl6 -80°; C3-C5-C7-O8 36°; C5-C7-O9-H24 -176°; C3-C5-S10-O11 171° | 8.82